Tautomers (computed, gas phase, 298.15 K, from a machine-learned potential, ±0.4 kcal/mol)

tautomer A: tautomer B; ΔH (A to B) (kcal/mol); ΔG (A to B) (kcal/mol)
NC(CC=O)CC=O: NC(C=CO)CC=O; 6.6; 7.4
NC(CC=O)CC=O: NC(C=CO)C=CO; 13.8; 14.3
NC(CC=O)Cc1ccccc1: NC(C=CO)Cc1ccccc1; 6.4; 7.3
NC(CF)CC=O: NC(C=CO)CF; 3.6; 4.4
NC(CO)CC(=O)O: NC(C=C(O)O)CO; 20.3; 20.7
NC(CS)CC=O: NC(C=CO)CS; 4.9; 5.6
NC(CS)C[N+](=O)[O-]: NC(C=[N+]([O-])O)CS; 12.7; 12.0